Isomers, calculated (gas phase, 298.15 K, machine-learned potential, ±1.3 kJ/mol)

C13H17NS4

isomer: relative enthalpy (kJ/mol)
CS[C@@H]1S[C@@H](Sc2ccccn2)[C@H]2CCC[C@H]2S1: 1
CS[C@@H]1S[C@H](Sc2ccccn2)[C@@H]2CCC[C@@H]2S1: 4
CS[C@@H]1S[C@@H](Sc2ccccn2)[C@@H]2CCC[C@@H]2S1: 0
CS[C@@H]1S[C@@H](Sc2ccccn2)[C@H]2CCC[C@@H]2S1: 0

C8H11NS

CCc1ccncc1SC: 32
CCc1cccc(SC)n1: 8
CCc1cnccc1SC: 25
CC(C)c1ccncc1S: 23
CC(C)c1cccc(S)n1: 0

C13H20N6O3

NC(=O)[C@@H]1CCC[C@H](NC(=O)n2cnnn2)O[C@@H]2CCC[C@@H]21: 0
NC(=O)[C@@H]1CCC[C@@H](NC(=O)n2cnnn2)O[C@H]2CCC[C@H]21: 0
NC(=O)[C@@H]1CCC[C@@H](NC(=O)n2cnnn2)O[C@@H]2CCC[C@@H]21: 5
NC(=O)[C@@H]1CCC[C@H](NC(=O)n2cnnn2)O[C@@H]2CCC[C@H]21: 4